## Computed heats of reaction (gas phase, 298.15 K, machine-learned potential, ±3 kJ/mol)

{"reaction": "N#CCOc1ccccc1 + C (methane) → C#N (hydrogen cyanide) + CCOc1ccccc1", "type": "exchange of groups with methane", "reaction_enthalpy_kj_per_mol": 12, "gibbs_energy_of_reaction_kj_per_mol": 10}
{"reaction": "N#CCOc1ccccc1 + ClCl (chlorine) → N#CCOc1cccc(Cl)c1 + Cl (hydrogen chloride)", "type": "chlorination of the aromatic ring", "reaction_enthalpy_kj_per_mol": -121, "gibbs_energy_of_reaction_kj_per_mol": -118}
{"reaction": "N#CCOc1ccccc1 + O (water) → NC(=O)COc1ccccc1", "type": "addition of water to the C≡N bond", "reaction_enthalpy_kj_per_mol": -96, "gibbs_energy_of_reaction_kj_per_mol": -48}
{"reaction": "N#CCOc1ccccc1 + O[N+](=O)[O-] (nitric acid) → N#CCOc1ccc([N+](=O)[O-])cc1 + O (water)", "type": "nitration of the aromatic ring with nitric acid", "reaction_enthalpy_kj_per_mol": -127, "gibbs_energy_of_reaction_kj_per_mol": -121}
{"reaction": "N#CCOc1ccccc1 + ClCl (chlorine) → N#CC(Cl)Oc1ccccc1 + Cl (hydrogen chloride)", "type": "chlorination of a saturated carbon", "reaction_enthalpy_kj_per_mol": -105, "gibbs_energy_of_reaction_kj_per_mol": -102}
{"reaction": "N#CCOc1ccccc1 + ClCl (chlorine) → N#CCOc1ccc(Cl)cc1 + Cl (hydrogen chloride)", "type": "chlorination of the aromatic ring", "reaction_enthalpy_kj_per_mol": -120, "gibbs_energy_of_reaction_kj_per_mol": -118}
{"reaction": "N#CCOc1ccccc1 + O[N+](=O)[O-] (nitric acid) → N#CCOc1ccccc1[N+](=O)[O-] + O (water)", "type": "nitration of the aromatic ring with nitric acid", "reaction_enthalpy_kj_per_mol": -105, "gibbs_energy_of_reaction_kj_per_mol": -99}
{"reaction": "N#CCOc1ccccc1 + C (methane) → CC#N (acetonitrile) + COc1ccccc1 (anisole)", "type": "exchange of groups with methane", "reaction_enthalpy_kj_per_mol": -8, "gibbs_energy_of_reaction_kj_per_mol": -14}